Calculated bond dissociation enthalpies (gas phase, 298.15 K, ±0.5 kcal/mol)

**COc1cccc(CCC#N)c1**

bond: radicals formed; bond dissociation enthalpy (kcal/mol)
C-C: [CH2]Cc1cccc(OC)c1 + [C]#N; 121.9
C-H: COc1cc[c]c(CCC#N)c1 + hydrogen atom ([H]); 113.5
C-H: COc1[c]ccc(CCC#N)c1 + hydrogen atom ([H]); 113.5
C-H: COc1[c]c(CCC#N)ccc1 + hydrogen atom ([H]); 112.7
C-H: COc1c[c]cc(CCC#N)c1 + hydrogen atom ([H]); 112.6
C-C: COc1c[c]ccc1 + [CH2]CC#N; 104.4
C-O: methoxy radical (C[O]) + N#CCCc1c[c]ccc1; 102.6
C-H: [CH2]Oc1cccc(CCC#N)c1 + hydrogen atom ([H]); 97.7
C-H: COc1cccc(C[CH]C#N)c1 + hydrogen atom ([H]); 93.5
C-H: COc1cccc([CH]CC#N)c1 + hydrogen atom ([H]); 89.6
C-C: [CH2]c1cccc(OC)c1 + [CH2]C#N; 71.7
C-O: methyl radical ([CH3]) + N#CCCc1cccc([O])c1; 66.0

**CC(=O)OCC(=O)OCCF**

C-F: [CH2]COC(=O)COC(C)=O + fluorine atom ([F]); 112.5
C-O: acetyl radical (C[C]=O) + [O]CC(=O)OCCF; 101.8
C-O: CC(=O)OC[C]=O + [O]CCF; 100.7
C-H: CC(=O)OCC(=O)OC[CH]F + hydrogen atom ([H]); 99.4
C-H: [CH2]C(=O)OCC(=O)OCCF + hydrogen atom ([H]); 98.8
C-H: CC(=O)OCC(=O)O[CH]CF + hydrogen atom ([H]); 98.3
C-C: methyl radical ([CH3]) + O=[C]OCC(=O)OCCF; 96.4
C-H: CC(=O)O[CH]C(=O)OCCF + hydrogen atom ([H]); 93.1
C-C: [CH2]OC(C)=O + O=[C]OCCF; 91.6
C-C: [CH2]OC(=O)COC(C)=O + [CH2]F; 91.2
C-O: CC(=O)OCC([O])=O + [CH2]CF; 91.2
C-O: CC([O])=O + [CH2]C(=O)OCCF; 83.0

**C=Cc1nc2ccc(NC(C)=O)cc2[nH]1**

C-C: vinyl radical ([CH]=C) + CC(=O)Nc1ccc2n[c][nH]c2c1; 122.2
C-H: C=Cc1nc2[c]cc(NC(C)=O)cc2[nH]1 + hydrogen atom ([H]); 114.7
C-H: C=Cc1nc2ccc(NC(C)=O)[c]c2[nH]1 + hydrogen atom ([H]); 114.1
C-H: C=Cc1nc2c[c]c(NC(C)=O)cc2[nH]1 + hydrogen atom ([H]); 113.3
C-H: [CH]=Cc1nc2ccc(NC(C)=O)cc2[nH]1 + hydrogen atom ([H]); 110.8
C-N: C=Cc1nc2cc[c]cc2[nH]1 + CC([NH])=O; 110.6
C-H: C=[C]c1nc2ccc(NC(C)=O)cc2[nH]1 + hydrogen atom ([H]); 106.7
C-H: [CH2]C(=O)Nc1ccc2nc(C=C)[nH]c2c1 + hydrogen atom ([H]); 97.7
N-H: C=Cc1nc2ccc([N]C(C)=O)cc2[nH]1 + hydrogen atom ([H]); 94.0
N-H: C=CC1=Nc2ccc(NC(C)=O)cc2[N]1 + hydrogen atom ([H]); 93.9
C-C: C=Cc1nc2ccc(N[C]=O)cc2[nH]1 + methyl radical ([CH3]); 88.0
C-N: C=Cc1nc2ccc([NH])cc2[nH]1 + acetyl radical (C[C]=O); 81.4

**CC(C)(C)CC(O)CC(=O)N=[N+]=[N-]**

O-H: CC(C)(C)CC([O])CC(=O)N=[N+]=[N-] + hydrogen atom ([H]); 108.3
C-H: [CH2]C(C)(C)CC(O)CC(=O)N=[N+]=[N-] + hydrogen atom ([H]); 102.6
C-H: CC(C)(C)[CH]C(O)CC(=O)N=[N+]=[N-] + hydrogen atom ([H]); 99.6
C-O: CC(C)(C)C[CH]CC(=O)N=[N+]=[N-] + hydroxyl radical ([OH]); 96.4
C-H: CC(C)(C)CC(O)[CH]C(=O)N=[N+]=[N-] + hydrogen atom ([H]); 95.0
C-C: [CH2]C(O)CC(C)(C)C + [N-]=[N+]=N[C]=O; 93.0
C-H: CC(C)(C)C[C](O)CC(=O)N=[N+]=[N-] + hydrogen atom ([H]); 92.7
C-C: tert-butyl radical (C[C](C)C) + [CH2]C(O)CC(=O)N=[N+]=[N-]; 86.2
C-C: methyl radical ([CH3]) + C[C](C)CC(O)CC(=O)N=[N+]=[N-]; 85.7
C-C: [CH2]C(C)(C)C + [N-]=[N+]=NC(=O)C[CH]O; 85.7
C-C: CC(C)(C)C[CH]O + [CH2]C(=O)N=[N+]=[N-]; 83.0
C-N: CC(C)(C)CC(O)C[C]=O + [N]=[N+]=[N-]; 79.3

**CC(=O)Oc1cscc1C1CC1**

C-H: CC(=O)Oc1cs[c]c1C1CC1 + hydrogen atom ([H]); 118.0
C-H: CC(=O)Oc1[c]scc1C1CC1 + hydrogen atom ([H]); 118.0
C-C: CC(=O)Oc1[c]csc1 + [CH]1CC1; 116.7
C-H: CC(=O)Oc1cscc1C1[CH]C1 + hydrogen atom ([H]); 109.0
C-O: CC([O])=O + [c]1cscc1C1CC1; 100.7
C-H: [CH2]C(=O)Oc1cscc1C1CC1 + hydrogen atom ([H]); 98.4
C-H: CC(=O)Oc1cscc1[C]1CC1 + hydrogen atom ([H]); 98.3
C-C: methyl radical ([CH3]) + O=[C]Oc1cscc1C1CC1; 94.1
C-O: acetyl radical (C[C]=O) + [O]c1cscc1C1CC1; 70.7

**NCc1nc2ccc(F)cc2[nH]1**

C-F: NCc1nc2cc[c]cc2[nH]1 + fluorine atom ([F]); 126.4
C-H: NCc1nc2ccc(F)[c]c2[nH]1 + hydrogen atom ([H]); 115.9
C-H: NCc1nc2c[c]c(F)cc2[nH]1 + hydrogen atom ([H]); 115.4
C-H: NCc1nc2[c]cc(F)cc2[nH]1 + hydrogen atom ([H]); 114.7
C-C: [CH2]N + Fc1ccc2n[c][nH]c2c1; 103.7
N-H: [NH]Cc1nc2ccc(F)cc2[nH]1 + hydrogen atom ([H]); 100.0
N-H: NCC1=Nc2ccc(F)cc2[N]1 + hydrogen atom ([H]); 98.9
C-H: N[CH]c1nc2ccc(F)cc2[nH]1 + hydrogen atom ([H]); 80.6
C-N: amino radical ([NH2]) + [CH2]c1nc2ccc(F)cc2[nH]1; 75.6

**CC(=O)c1cccc(S)c1F**

C-F: CC(=O)c1[c]c(S)ccc1 + fluorine atom ([F]); 123.4
C-H: CC(=O)c1[c]ccc(S)c1F + hydrogen atom ([H]); 115.5
C-H: CC(=O)c1cc[c]c(S)c1F + hydrogen atom ([H]); 113.7
C-H: CC(=O)c1c[c]cc(S)c1F + hydrogen atom ([H]); 113.6
C-C: acetyl radical (C[C]=O) + Fc1[c]cccc1S; 97.6
C-H: [CH2]C(=O)c1cccc(S)c1F + hydrogen atom ([H]); 96.2
C-S: CC(=O)c1ccc[c]c1F + sulfanyl radical ([SH]); 89.4
C-C: methyl radical ([CH3]) + O=[C]c1cccc(S)c1F; 85.4
S-H: CC(=O)c1cccc([S])c1F + hydrogen atom ([H]); 81.9

**C=Cc1cccc2ccc(C3CC3)cc12**

C-C: vinyl radical ([CH]=C) + [c]1cccc2ccc(C3CC3)cc12; 114.8
C-H: C=Cc1cc[c]c2ccc(C3CC3)cc12 + hydrogen atom ([H]); 113.1
C-C: C=Cc1cccc2cc[c]cc12 + [CH]1CC1; 112.9
C-H: C=Cc1cccc2[c]cc(C3CC3)cc12 + hydrogen atom ([H]); 112.8
C-H: C=Cc1c[c]cc2ccc(C3CC3)cc12 + hydrogen atom ([H]); 112.7
C-H: C=Cc1[c]ccc2ccc(C3CC3)cc12 + hydrogen atom ([H]); 112.6
C-H: C=Cc1cccc2c[c]c(C3CC3)cc12 + hydrogen atom ([H]); 112.1
C-H: C=Cc1cccc2ccc(C3CC3)[c]c12 + hydrogen atom ([H]); 111.5
C-H: [CH]=Cc1cccc2ccc(C3CC3)cc12 + hydrogen atom ([H]); 111.5
C-H: C=Cc1cccc2ccc(C3[CH]C3)cc12 + hydrogen atom ([H]); 108.2
C-H: C=[C]c1cccc2ccc(C3CC3)cc12 + hydrogen atom ([H]); 99.1
C-H: C=Cc1cccc2ccc([C]3CC3)cc12 + hydrogen atom ([H]); 96.6